A distorted molecule: calculated positions (Å) and forces (eV/Å, ±0.009); atoms in the order of the SMILES, hydrogens last

COc1ccc(CC(=O)/C=C(\O)CO)cc1

Energy above the relaxed shape: 8.495 eV

| atom | x (Å) | y (Å) | z (Å) | Fx (eV/Å) | Fy (eV/Å) | Fz (eV/Å) |
| --- | --- | --- | --- | --- | --- | --- |
| C1 | 3.688 | 0.482 | -2.959 | 3.079 | 4.337 | -4.468 |
| O2 | 2.350 | 0.262 | -3.217 | 0.607 | 0.274 | 1.554 |
| C3 | 1.487 | 0.709 | -2.113 | 1.422 | -6.020 | -13.958 |
| C4 | 0.254 | 0.423 | -2.651 | -2.140 | -0.386 | 2.987 |
| C5 | -0.722 | 0.553 | -1.755 | -3.812 | 2.808 | 1.786 |
| C6 | -0.465 | 1.366 | -0.589 | -12.031 | -2.906 | -0.186 |
| C7 | -1.630 | 1.740 | 0.650 | -1.014 | -5.071 | -9.270 |
| C8 | -1.456 | 0.829 | 1.693 | -1.032 | -3.491 | -0.287 |
| O9 | -1.246 | 1.232 | 2.789 | 1.285 | 2.360 | 4.883 |
| C10 | -1.641 | -0.578 | 1.537 | 0.622 | -0.083 | 2.001 |
| C11 | -1.552 | -1.455 | 2.580 | -0.673 | -1.554 | -0.479 |
| O12 | -1.311 | -1.100 | 3.801 | 0.245 | 2.283 | 1.069 |
| C13 | -1.731 | -3.016 | 2.552 | 14.826 | 5.351 | -5.506 |
| O14 | -1.620 | -3.437 | 1.246 | 0.114 | -1.541 | -5.150 |
| C15 | 0.700 | 1.519 | -0.355 | 11.840 | 6.715 | 8.848 |
| C16 | 1.830 | 1.332 | -1.138 | 4.125 | 4.266 | 8.926 |
| H17 | 4.115 | 0.087 | -2.123 | 0.545 | -1.453 | 2.549 |
| H18 | 3.983 | 1.691 | -2.911 | -1.058 | -2.649 | 0.113 |
| H19 | 4.469 | 0.207 | -3.854 | -2.543 | 0.088 | 1.743 |
| H20 | 0.006 | -0.082 | -3.497 | 0.413 | -1.154 | -2.533 |
| H21 | -1.806 | 0.466 | -1.825 | 0.229 | -0.910 | -1.121 |
| H22 | -1.527 | 2.673 | 0.889 | 0.401 | 5.298 | 1.338 |
| H23 | -2.597 | 1.491 | -0.043 | 1.822 | 0.858 | 2.167 |
| H24 | -1.811 | -0.898 | 0.609 | -0.752 | -1.671 | -3.354 |
| H25 | -1.257 | -0.076 | 3.715 | 0.136 | -0.876 | 0.471 |
| H26 | -0.699 | -3.374 | 2.953 | -2.387 | 0.391 | 1.036 |
| H27 | -2.533 | -3.224 | 2.895 | -9.791 | -3.372 | 4.607 |
| H28 | -0.825 | -3.310 | 0.549 | -2.432 | 0.203 | 3.761 |
| H29 | 0.961 | 2.143 | 0.715 | -0.568 | -1.700 | -2.695 |
| H30 | 2.857 | 1.580 | -0.743 | -1.478 | -0.393 | -0.837 |